## Bond dissociation enthalpies (computed, gas phase, 298.15 K, some bonds left out, ±0.6 kcal/mol)

### CCC(OC(C)=O)C(=O)NCOC

{"bond": "C-C", "radicals_formed": "methyl radical, [CH3] + [CH2]C(OC(C)=O)C(=O)NCOC", "bond_dissociation_enthalpy_kcal_per_mol": 91.0}
{"bond": "C-C", "radicals_formed": "ethyl radical, [CH2]C + COCNC(=O)[CH]OC(C)=O", "bond_dissociation_enthalpy_kcal_per_mol": 83.8}
{"bond": "C-O", "radicals_formed": "CC[CH]C(=O)NCOC + CC([O])=O", "bond_dissociation_enthalpy_kcal_per_mol": 84.1}
{"bond": "C-O", "radicals_formed": "CCC([O])C(=O)NCOC + acetyl radical, C[C]=O", "bond_dissociation_enthalpy_kcal_per_mol": 98.6}
{"bond": "C-C", "radicals_formed": "CCC(O[C]=O)C(=O)NCOC + methyl radical, [CH3]", "bond_dissociation_enthalpy_kcal_per_mol": 94.9}
{"bond": "C-C", "radicals_formed": "CC[CH]OC(C)=O + COCN[C]=O", "bond_dissociation_enthalpy_kcal_per_mol": 86.4}
{"bond": "C-N", "radicals_formed": "CCC([C]=O)OC(C)=O + COC[NH]", "bond_dissociation_enthalpy_kcal_per_mol": 99.0}
{"bond": "C-N", "radicals_formed": "CCC(OC(C)=O)C([NH])=O + [CH2]OC", "bond_dissociation_enthalpy_kcal_per_mol": 99.6}
{"bond": "C-O", "radicals_formed": "[CH2]NC(=O)C(CC)OC(C)=O + methoxy radical, C[O]", "bond_dissociation_enthalpy_kcal_per_mol": 82.1}
{"bond": "C-O", "radicals_formed": "CCC(OC(C)=O)C(=O)NC[O] + methyl radical, [CH3]", "bond_dissociation_enthalpy_kcal_per_mol": 84.9}
{"bond": "C-H", "radicals_formed": "[CH2]CC(OC(C)=O)C(=O)NCOC + hydrogen atom, [H]", "bond_dissociation_enthalpy_kcal_per_mol": 102.0}
{"bond": "C-H", "radicals_formed": "C[CH]C(OC(C)=O)C(=O)NCOC + hydrogen atom, [H]", "bond_dissociation_enthalpy_kcal_per_mol": 100.1}
{"bond": "C-H", "radicals_formed": "CC[C](OC(C)=O)C(=O)NCOC + hydrogen atom, [H]", "bond_dissociation_enthalpy_kcal_per_mol": 94.5}
{"bond": "C-H", "radicals_formed": "[CH2]C(=O)OC(CC)C(=O)NCOC + hydrogen atom, [H]", "bond_dissociation_enthalpy_kcal_per_mol": 100.6}
{"bond": "N-H", "radicals_formed": "CCC(OC(C)=O)C(=O)[N]COC + hydrogen atom, [H]", "bond_dissociation_enthalpy_kcal_per_mol": 108.6}
{"bond": "C-H", "radicals_formed": "CCC(OC(C)=O)C(=O)N[CH]OC + hydrogen atom, [H]", "bond_dissociation_enthalpy_kcal_per_mol": 94.6}
{"bond": "C-H", "radicals_formed": "[CH2]OCNC(=O)C(CC)OC(C)=O + hydrogen atom, [H]", "bond_dissociation_enthalpy_kcal_per_mol": 97.8}

### C#Cc1cccc2ccc(N(C)C)cc12

{"bond": "C-C", "radicals_formed": "[C]#C + CN(C)c1ccc2ccc[c]c2c1", "bond_dissociation_enthalpy_kcal_per_mol": 140.9}
{"bond": "C-N", "radicals_formed": "C#Cc1cccc2cc[c]cc12 + C[N]C", "bond_dissociation_enthalpy_kcal_per_mol": 95.4}
{"bond": "C-N", "radicals_formed": "C#Cc1cccc2ccc([N]C)cc12 + methyl radical, [CH3]", "bond_dissociation_enthalpy_kcal_per_mol": 69.0}
{"bond": "C-H", "radicals_formed": "[C]#Cc1cccc2ccc(N(C)C)cc12 + hydrogen atom, [H]", "bond_dissociation_enthalpy_kcal_per_mol": 125.6}
{"bond": "C-H", "radicals_formed": "C#Cc1[c]ccc2ccc(N(C)C)cc12 + hydrogen atom, [H]", "bond_dissociation_enthalpy_kcal_per_mol": 113.6}
{"bond": "C-H", "radicals_formed": "C#Cc1c[c]cc2ccc(N(C)C)cc12 + hydrogen atom, [H]", "bond_dissociation_enthalpy_kcal_per_mol": 113.2}
{"bond": "C-H", "radicals_formed": "C#Cc1cc[c]c2ccc(N(C)C)cc12 + hydrogen atom, [H]", "bond_dissociation_enthalpy_kcal_per_mol": 113.0}
{"bond": "C-H", "radicals_formed": "C#Cc1cccc2[c]cc(N(C)C)cc12 + hydrogen atom, [H]", "bond_dissociation_enthalpy_kcal_per_mol": 112.9}
{"bond": "C-H", "radicals_formed": "C#Cc1cccc2c[c]c(N(C)C)cc12 + hydrogen atom, [H]", "bond_dissociation_enthalpy_kcal_per_mol": 110.9}
{"bond": "C-H", "radicals_formed": "C#Cc1cccc2ccc(N([CH2])C)cc12 + hydrogen atom, [H]", "bond_dissociation_enthalpy_kcal_per_mol": 90.3}
{"bond": "C-H", "radicals_formed": "C#Cc1cccc2ccc(N(C)C)[c]c12 + hydrogen atom, [H]", "bond_dissociation_enthalpy_kcal_per_mol": 112.8}

### CN(CC(F)(F)F)C(=O)Cc1ccncc1

{"bond": "C-N", "radicals_formed": "methyl radical, [CH3] + O=C(Cc1ccncc1)[N]CC(F)(F)F", "bond_dissociation_enthalpy_kcal_per_mol": 90.1}
{"bond": "C-N", "radicals_formed": "C[N]C(=O)Cc1ccncc1 + [CH2]C(F)(F)F", "bond_dissociation_enthalpy_kcal_per_mol": 90.5}
{"bond": "C-C", "radicals_formed": "[CH2]N(C)C(=O)Cc1ccncc1 + F[C](F)F", "bond_dissociation_enthalpy_kcal_per_mol": 92.0}
{"bond": "C-F", "radicals_formed": "CN(C[C](F)F)C(=O)Cc1ccncc1 + fluorine atom, [F]", "bond_dissociation_enthalpy_kcal_per_mol": 127.2}
{"bond": "C-N", "radicals_formed": "C[N]CC(F)(F)F + O=[C]Cc1ccncc1", "bond_dissociation_enthalpy_kcal_per_mol": 91.5}
{"bond": "C-C", "radicals_formed": "CN([C]=O)CC(F)(F)F + [CH2]c1ccncc1", "bond_dissociation_enthalpy_kcal_per_mol": 75.2}
{"bond": "C-C", "radicals_formed": "[CH2]C(=O)N(C)CC(F)(F)F + [c]1ccncc1", "bond_dissociation_enthalpy_kcal_per_mol": 99.2}
{"bond": "C-H", "radicals_formed": "[CH2]N(CC(F)(F)F)C(=O)Cc1ccncc1 + hydrogen atom, [H]", "bond_dissociation_enthalpy_kcal_per_mol": 93.9}
{"bond": "C-H", "radicals_formed": "CN([CH]C(F)(F)F)C(=O)Cc1ccncc1 + hydrogen atom, [H]", "bond_dissociation_enthalpy_kcal_per_mol": 95.3}
{"bond": "C-H", "radicals_formed": "CN(CC(F)(F)F)C(=O)[CH]c1ccncc1 + hydrogen atom, [H]", "bond_dissociation_enthalpy_kcal_per_mol": 88.9}
{"bond": "C-H", "radicals_formed": "CN(CC(F)(F)F)C(=O)Cc1[c]cncc1 + hydrogen atom, [H]", "bond_dissociation_enthalpy_kcal_per_mol": 113.1}
{"bond": "C-H", "radicals_formed": "CN(CC(F)(F)F)C(=O)Cc1c[c]ncc1 + hydrogen atom, [H]", "bond_dissociation_enthalpy_kcal_per_mol": 107.3}

### COC(=O)c1ccc(C2CC2)o1

{"bond": "C-O", "radicals_formed": "methyl radical, [CH3] + [O]C(=O)c1ccc(C2CC2)o1", "bond_dissociation_enthalpy_kcal_per_mol": 88.0}
{"bond": "C-O", "radicals_formed": "methoxy radical, C[O] + O=[C]c1ccc(C2CC2)o1", "bond_dissociation_enthalpy_kcal_per_mol": 99.3}
{"bond": "C-C", "radicals_formed": "CO[C]=O + [c]1ccc(C2CC2)o1", "bond_dissociation_enthalpy_kcal_per_mol": 114.8}
{"bond": "C-C", "radicals_formed": "COC(=O)c1cc[c]o1 + [CH]1CC1", "bond_dissociation_enthalpy_kcal_per_mol": 122.6}
{"bond": "C-H", "radicals_formed": "[CH2]OC(=O)c1ccc(C2CC2)o1 + hydrogen atom, [H]", "bond_dissociation_enthalpy_kcal_per_mol": 99.0}
{"bond": "C-H", "radicals_formed": "COC(=O)c1[c]cc(C2CC2)o1 + hydrogen atom, [H]", "bond_dissociation_enthalpy_kcal_per_mol": 120.3}
{"bond": "C-H", "radicals_formed": "COC(=O)c1c[c]c(C2CC2)o1 + hydrogen atom, [H]", "bond_dissociation_enthalpy_kcal_per_mol": 120.3}
{"bond": "C-H", "radicals_formed": "COC(=O)c1ccc([C]2CC2)o1 + hydrogen atom, [H]", "bond_dissociation_enthalpy_kcal_per_mol": 96.0}
{"bond": "C-H", "radicals_formed": "COC(=O)c1ccc(C2[CH]C2)o1 + hydrogen atom, [H]", "bond_dissociation_enthalpy_kcal_per_mol": 108.8}

### NC(=O)c1ccc(C(N)=O)[nH]1

{"bond": "C-N", "radicals_formed": "amino radical, [NH2] + NC(=O)c1ccc([C]=O)[nH]1", "bond_dissociation_enthalpy_kcal_per_mol": 99.7}
{"bond": "C-C", "radicals_formed": "N[C]=O + NC(=O)c1cc[c][nH]1", "bond_dissociation_enthalpy_kcal_per_mol": 110.5}
{"bond": "N-H", "radicals_formed": "[NH]C(=O)c1ccc(C(N)=O)[nH]1 + hydrogen atom, [H]", "bond_dissociation_enthalpy_kcal_per_mol": 111.0}
{"bond": "N-H", "radicals_formed": "NC(=O)C1=CC=C(C(N)=O)[N]1 + hydrogen atom, [H]", "bond_dissociation_enthalpy_kcal_per_mol": 94.6}

### CC(C)(C)N1CC1[SiH3]

{"bond": "C-C", "radicals_formed": "methyl radical, [CH3] + C[C](C)N1CC1[SiH3]", "bond_dissociation_enthalpy_kcal_per_mol": 82.5}
{"bond": "C-N", "radicals_formed": "tert-butyl radical, C[C](C)C + [SiH3]C1C[N]1", "bond_dissociation_enthalpy_kcal_per_mol": 75.8}
{"bond": "C-Si", "radicals_formed": "CC(C)(C)N1[CH]C1 + [SiH3]", "bond_dissociation_enthalpy_kcal_per_mol": 88.7}
{"bond": "C-H", "radicals_formed": "[CH2]C(C)(C)N1CC1[SiH3] + hydrogen atom, [H]", "bond_dissociation_enthalpy_kcal_per_mol": 101.2}
{"bond": "C-H", "radicals_formed": "CC(C)(C)N1[CH]C1[SiH3] + hydrogen atom, [H]", "bond_dissociation_enthalpy_kcal_per_mol": 103.0}
{"bond": "C-H", "radicals_formed": "CC(C)(C)N1C[C]1[SiH3] + hydrogen atom, [H]", "bond_dissociation_enthalpy_kcal_per_mol": 95.7}
{"bond": "Si-H", "radicals_formed": "CC(C)(C)N1CC1[SiH2] + hydrogen atom, [H]", "bond_dissociation_enthalpy_kcal_per_mol": 92.3}